Conformers of O=C(N[C@@H]1SCCc2ccccc2S1)c1ccccc1 (computed, isolated molecules, atoms numbered as in the SMILES, hydrogens last, ±0.4 kJ/mol)

conformer	shape	energy above the lowest (kJ/mol)
1	O1-C2-N3-C4 9°; C2-N3-C4-S5 -146°; O1-C2-C15-C16 160°	0.0
2	O1-C2-N3-C4 -3°; C2-N3-C4-S5 -94°; O1-C2-C15-C16 -158°	1.4
3	O1-C2-N3-C4 -1°; C2-N3-C4-S5 -103°; O1-C2-C15-C16 156°	2.0
4	O1-C2-N3-C4 6°; C2-N3-C4-S5 -146°; O1-C2-C15-C16 -23°	2.5
5	O1-C2-N3-C4 5°; C2-N3-C4-S5 -147°; O1-C2-C15-C16 -23°	11.3